Computed geometry (isolated molecules, Å, at the energy minimum)

**CC/N=N/C, C3H8N2**

13
CC/N=N/C
C -2.402 0.406 -0.250
C 0.968 -0.784 0.080
H -2.216 0.816 -1.242
C 2.043 0.278 0.231
H -2.709 1.188 0.441
H -3.196 -0.338 -0.282
H 1.284 -1.535 -0.644
H 1.737 1.030 0.956
H 2.973 -0.171 0.574
H 2.227 0.774 -0.721
H 0.737 -1.267 1.030
N -0.239 -0.163 -0.471
N -1.208 -0.233 0.298

Rotational constants (GHz): 18.492, 2.482, 2.390

**CC/N=N\C, C3H8N2**

13
CC/N=N\C
C 0.566 -0.178 -0.061
H 2.652 -0.704 -0.193
N -1.767 -0.066 -0.356
H 1.540 -2.052 -0.464
H -1.112 1.841 0.317
C -1.742 1.014 0.647
H 0.712 0.889 -0.246
H -2.760 1.363 0.776
H 0.500 -0.311 1.022
H -1.359 0.648 1.601
N -0.701 -0.614 -0.681
H 1.768 -0.838 -1.718
C 1.702 -0.991 -0.643

Rotational constants (GHz): 14.797, 2.899, 2.539

**Cc1nc(Oc2n[nH]cc2S(N)(=O)=O)ns1, C6H7N5O3S2**

23
Cc1nc(Oc2n[nH]cc2S(N)(=O)=O)ns1
H -1.983 2.730 3.799
O -0.818 -2.014 0.387
N 0.426 0.992 2.246
N -0.469 1.172 0.110
H -2.092 -0.959 -2.507
H -1.128 1.352 4.515
H -0.266 2.860 4.215
H 3.198 -0.655 -3.355
C 0.721 -1.274 -1.497
S -0.799 -1.985 -1.035
N 2.648 -0.074 -1.491
C -0.644 1.701 2.486
N -1.964 -0.944 -1.505
H 1.087 -2.073 -3.549
C 0.462 0.726 0.915
H -1.778 -0.014 -1.143
S -1.540 2.004 1.057
C -1.037 2.195 3.833
N 2.485 -0.734 -2.655
O 1.521 0.013 0.503
O -0.968 -3.155 -1.832
C 1.358 -1.464 -2.705
C 1.581 -0.399 -0.791

Rotational constants (GHz): 0.792, 0.329, 0.270

**CC(=O)OCCCC1CCC1, C9H16O2**

27
CC(=O)OCCCC1CCC1
C 0.646 0.789 -1.833
H 0.359 -0.934 0.334
H -1.230 -0.507 -0.280
C 3.266 -1.602 -2.803
H 1.028 1.677 -2.334
H -1.048 -1.468 3.214
H 1.077 1.451 0.149
H -3.556 0.081 3.211
C -0.379 -0.130 0.297
C 0.219 1.077 -0.414
C -0.846 0.207 1.695
H -0.516 1.885 -0.446
H -2.184 -1.507 1.851
H -2.758 1.020 1.034
O 1.791 -0.138 -4.022
C -2.495 0.279 3.075
H 3.644 -1.891 -3.777
H -2.086 0.672 4.005
C -2.066 1.142 1.869
O 1.695 -0.196 -1.778
H -1.889 2.203 2.033
H 4.069 -1.191 -2.196
C 2.184 -0.576 -2.971
H 2.869 -2.470 -2.282
H -0.009 0.589 2.287
C -1.612 -0.856 2.513
H -0.175 0.392 -2.431

Rotational constants (GHz): 3.299, 0.364, 0.341

**O=C(N[C@H]1C[C@H]2SCC[C@@H]2N1)c1cccnc1, C12H15N3OS**

32
O=C(N[C@H]1C[C@H]2SCC[C@@H]2N1)c1cccnc1
C -0.300 -2.806 -0.587
H -0.856 -1.185 -1.832
C 0.421 1.026 1.598
H 1.780 -1.108 0.745
H 0.359 5.037 3.909
C -0.004 -1.867 -1.738
H -2.052 -3.058 -3.436
C 0.164 4.495 2.996
C -1.246 -3.560 -2.906
N -0.632 4.555 0.729
N 1.140 -1.084 -1.276
S -1.759 -3.712 -1.131
C 0.155 2.494 1.693
O 0.516 0.328 2.597
H 0.810 2.561 3.725
C -0.354 5.157 1.887
H -0.099 -2.291 1.552
H 0.107 -2.169 -3.900
H 0.704 1.107 -0.441
C 0.055 -2.734 -2.971
C 0.419 3.137 2.899
H 0.926 -3.392 -2.919
N 0.538 0.511 0.352
H -0.563 6.218 1.931
C -0.283 -1.839 0.583
C 0.883 -0.888 0.165
H 1.988 -1.626 -1.390
H -1.119 -4.553 -3.328
H -0.640 2.779 -0.292
C -0.378 3.247 0.649
H 0.537 -3.505 -0.492
H -1.214 -1.276 0.631

Rotational constants (GHz): 1.184, 0.170, 0.164

**O=C(N[C@H]1C[C@@H]2SCC[C@@H]2N1)c1cccnc1, C12H15N3OS**

32
O=C(N[C@H]1C[C@@H]2SCC[C@@H]2N1)c1cccnc1
C -1.367 2.214 0.080
C -1.205 1.692 -1.363
C -0.054 4.439 0.516
C 0.474 3.314 1.392
C 0.803 -1.346 -0.603
C 0.416 -2.715 -0.141
H 1.726 1.183 -0.139
H -0.041 5.410 1.007
C 0.086 0.890 -1.313
H -2.061 1.108 -1.701
C 0.027 2.013 0.738
C 0.997 -5.014 0.142
O 1.978 -1.043 -0.762
H -2.139 1.668 0.617
N 0.880 1.672 -0.400
C -0.257 -5.206 0.714
H -0.025 1.204 1.474
N -0.202 -0.466 -0.823
C 1.342 -3.744 -0.288
C -0.806 -3.012 0.458
H 1.681 -5.844 0.043
H 2.303 -3.524 -0.729
H 0.038 3.394 2.388
H -1.150 -0.797 -0.829
H 0.499 4.499 -0.419
H -0.557 -6.187 1.060
N -1.151 -4.230 0.883
S -1.779 3.983 0.198
H 1.560 3.344 1.482
H 0.599 0.810 -2.270
H -1.073 2.526 -2.048
H -1.542 -2.237 0.636

Rotational constants (GHz): 1.209, 0.186, 0.177